## Calculated isomers (gas phase, 298.15 K)

### C9H11NO (±0.9 kJ/mol)

isomer	relative enthalpy (kJ/mol)
C/N=C/c1ccc(OC)cc1	0.0
C/N=C\c1ccc(OC)cc1	25.8

### C7H9BO2S (±2 kJ/mol)

isomer	relative enthalpy (kJ/mol)
CSc1ccccc1B(O)O	0.0
CSc1cccc(B(O)O)c1	6.9
OB(O)[C@@H](S)c1ccccc1	12.6
C=CCc1ccc(B(O)O)s1	65.3
O=C(O)CBCc1cccs1	306.8

### C12H12ClF3O (±1.1 kJ/mol)

isomer	relative enthalpy (kJ/mol)
FC(F)(F)O[C@@H]1CC[C@H](c2ccc(Cl)cc2)C1	0.0
FC(F)(F)O[C@@H]1CC[C@@H](c2ccc(Cl)cc2)C1	2.6

### C11H9F3O2 (±1.1 kJ/mol)

isomer	relative enthalpy (kJ/mol)
O=C1O[C@@H](C(F)(F)F)C[C@@H]1c1ccccc1	0.0
O=C1O[C@@H](C(F)(F)F)C[C@H]1c1ccccc1	2.0